## Calculated electron affinities of radicals (gas phase, 298.15 K, machine-learned potential, ±0.5 kcal/mol)

{"radical": "C#CC=C=C[CH]C(=O)O", "anion": "C#CC=C=C[CH-]C(=O)O", "electron_affinity_kcal_per_mol": 49.0}
{"radical": "[S]C=C=CCC1CC1", "anion": "[S-]C=C=CCC1CC1", "electron_affinity_kcal_per_mol": 50.1}
{"radical": "[S]CC=C=CC1CO1", "anion": "[S-]CC=C=CC1CO1", "electron_affinity_kcal_per_mol": 54.4}
{"radical": "[C]#CCC=C=CC", "anion": "[C-]#CCC=C=CC", "electron_affinity_kcal_per_mol": 68.5}
{"radical": "[C]#CC=C=C", "anion": "[C-]#CC=C=C", "electron_affinity_kcal_per_mol": 70.9}
{"radical": "[C]#CCC=C=C[SiH3]", "anion": "[C-]#CCC=C=C[SiH3]", "electron_affinity_kcal_per_mol": 70.9}
{"radical": "C=C=CB([O])O", "anion": "C=C=CB([O-])O", "electron_affinity_kcal_per_mol": 75.0}
{"radical": "[C]#CCC=C=CC#N", "anion": "[C-]#CCC=C=CC#N", "electron_affinity_kcal_per_mol": 78.2}
{"radical": "[C]#CC=C=CCC(=O)O", "anion": "[C-]#CC=C=CCC(=O)O", "electron_affinity_kcal_per_mol": 79.8}
{"radical": "C#CC=C=CCC([O])=O", "anion": "C#CC=C=CCC(=O)[O-]", "electron_affinity_kcal_per_mol": 86.3}